**Isomers, calculated (gas phase, 298.15 K, ±0.01 eV)**

**C14H16O3**

isomer,ΔH relative to the lowest isomer listed (eV)
C=CC/C(O)=C\C(=O)Cc1ccc(OC)cc1,0.413
C=CC/C(O)=C/C(=O)Cc1ccc(OC)cc1,0.000

**C8H9NO2**

isomer,ΔH relative to the lowest isomer listed (eV)
C#CC/C(=C/[N+](=O)[O-])C1CC1,0.003
C#CC/C(=C\[N+](=O)[O-])C1CC1,0.000

**C12H14N2**

isomer,ΔH relative to the lowest isomer listed (eV)
N/C=C/C=C\C=C/c1ccc(N)cc1,0.130
N/C=C/C=C/C=C\c1ccc(N)cc1,0.078
N/C=C/C=C\C=C\c1ccc(N)cc1,0.026
N/C=C/C=C/C=C/c1ccc(N)cc1,0.000